Tautomeric equilibria, calculated (isolated molecules, 298.15 K, from a machine-learned potential, ±1.5 kJ/mol)

tautomer A,tautomer B,ΔH (A to B) (kJ/mol),ΔG (A to B) (kJ/mol),B at equilibrium (%)
OB(O)c1cnc[nH]1,OB(O)c1c[nH]cn1,-0.9,0.0,50
OCCc1cnc[nH]1,OCCc1c[nH]cn1,-6.0,-4.4,86